**Tautomeric equilibria (calculated, isolated molecules, 298.15 K, from a machine-learned potential, ±1.2 kJ/mol)**

tautomer A	tautomer B	ΔH (A to B) (kJ/mol)	ΔG (A to B) (kJ/mol)
CC(=N)C(C)C	CC(C)=C(C)N	13	10
CC(=N)C(C)C	C=C(N)C(C)C	16	17
CC(=N)C(F)F	C=C(N)C(F)F	14	15
CC(=N)C(F)F	CC(N)=C(F)F	40	41
CC(=N)C(N)=O	CC(=N)C(=N)O	59	61
CC(=N)C(N)=O	C=C(N)C(N)=O	18	21
CC(=N)C(N)=O	C=C(N)C(=N)O	73	77